**Calculated geometry (isolated molecules, Å, at the energy minimum)**

O=Cc1nc(NC(=O)[C@H]2COC[C@@H]3CCCC[C@@H]32)n[nH]1, C13H18N4O3

38
O=Cc1nc(NC(=O)[C@H]2COC[C@@H]3CCCC[C@@H]32)n[nH]1
N 2.011 -1.887 2.969
N 0.482 -2.540 4.393
C 1.759 -2.670 4.006
H 2.472 0.975 -1.311
C -2.874 1.247 -1.881
H -3.205 0.748 -2.797
C 1.724 1.612 -0.826
H 3.723 -3.572 4.250
C -0.136 0.139 -1.627
H 0.542 2.937 -3.540
H 1.546 1.480 -3.386
C 0.545 0.740 -0.388
H -0.249 0.232 1.964
H -1.682 -1.236 -2.172
H -1.137 -1.426 -0.520
H -2.318 0.682 0.117
O 1.854 -1.199 0.120
H -3.700 1.877 -1.547
C -1.650 2.101 -2.190
C 0.810 -1.304 2.758
H -0.736 0.760 -3.583
H -1.369 2.680 -1.307
N -0.158 -1.668 3.596
O 2.391 -4.237 5.630
H 2.186 2.104 0.029
C 0.775 2.089 -2.898
O 1.300 2.635 -1.700
H -3.424 -0.439 -0.643
C 1.061 -0.371 0.502
H 0.604 -0.529 -2.077
H -0.152 1.373 0.164
C -2.552 0.189 -0.831
C -0.465 1.246 -2.639
N 0.558 -0.343 1.792
H 0.012 -3.006 5.149
C -1.380 -0.680 -1.280
H -1.881 2.826 -2.973
C 2.712 -3.564 4.676

Rotational constants (GHz): 0.854, 0.151, 0.137

CC(=O)COCOCF, C5H9FO3

18
CC(=O)COCOCF
H -3.169 -0.407 -1.246
C 1.581 0.419 0.934
O 0.898 1.258 0.051
H -0.879 2.220 -0.021
H 2.640 0.596 0.758
O -0.652 -0.350 -1.583
C -0.494 1.226 0.216
O 1.259 -0.939 0.761
H -3.153 1.044 -0.208
C -2.683 0.082 -0.408
H 1.314 0.645 1.968
H -0.769 1.009 1.255
H -2.802 -0.533 0.485
C -1.213 0.242 -0.694
C 1.835 -1.496 -0.367
H 1.348 -2.449 -0.542
F 3.176 -1.735 -0.131
H 1.763 -0.834 -1.226

Rotational constants (GHz): 2.956, 0.960, 0.822

C=C/C=C(/C)CC, C7H12

19
C=C/C=C(/C)CC
H -1.624 2.220 0.829
C 1.409 1.238 -1.244
H 0.661 -3.908 0.869
H 2.394 1.703 -1.257
C -1.611 1.484 0.023
C 0.893 1.082 0.187
C -0.752 -0.806 0.397
H -1.128 -3.468 0.725
H -2.579 0.988 -0.007
H 1.586 0.464 0.756
H -1.789 -1.129 0.390
H -1.480 2.038 -0.908
H 1.482 0.266 -1.730
C -0.094 -3.149 0.734
H 0.738 1.858 -1.839
H 1.279 -1.583 0.593
H 0.877 2.060 0.673
C 0.232 -1.858 0.583
C -0.495 0.503 0.226

Rotational constants (GHz): 3.928, 1.598, 1.230

C=C/C=C(\C)CC, C7H12

19
C=C/C=C(\C)CC
C 0.903 -0.628 -3.008
H -2.104 -1.294 1.088
H 1.409 0.319 -3.135
C 0.263 -0.044 -0.710
H -1.327 0.941 1.886
H 0.408 2.661 2.220
C -0.293 0.721 1.602
H -1.104 -2.249 -0.004
H 1.496 1.841 1.105
C -0.327 -0.277 0.475
H 0.141 0.224 2.475
H 0.909 -1.313 -3.842
C -1.076 -1.533 0.811
C 0.447 2.021 1.340
H 0.006 2.570 0.509
H 0.780 0.898 -0.854
C 0.292 -0.938 -1.856
H -0.622 -2.021 1.676
H -0.201 -1.897 -1.775

Rotational constants (GHz): 3.939, 1.578, 1.150

CS(=O)(=O)/C=N/C(=O)CCl, C4H6ClNO3S

16
CS(=O)(=O)/C=N/C(=O)CCl
O -0.664 -1.953 -1.988
H 0.768 -0.545 2.350
O -2.026 -0.219 2.424
H 0.953 -0.857 -3.589
H 0.419 0.896 3.351
C 0.062 -1.049 -1.671
Cl 1.162 1.265 -2.575
C 0.482 0.502 2.339
C -1.031 -0.013 0.057
C 1.140 -0.511 -2.579
H -1.968 0.035 -0.500
H 2.110 -0.855 -2.230
S -1.151 0.652 1.703
O -1.473 2.038 1.547
N 0.061 -0.481 -0.372
H 1.158 1.095 1.732

Rotational constants (GHz): 1.718, 0.532, 0.458